Computed bond dissociation enthalpies (isolated molecules, 298.15 K, some bonds left out, machine-learned potential, ±0.02 eV):

C=CCC=CC=NCC(C)=O

bond,radicals formed,bond dissociation enthalpy (eV)
C-H,C=CCC=[C]C=NCC(C)=O + hydrogen atom ([H]),4.870
C-H,[CH]=CCC=CC=NCC(C)=O + hydrogen atom ([H]),4.845
C-H,C=CC[C]=CC=NCC(C)=O + hydrogen atom ([H]),4.747
C-H,C=[C]CC=CC=NCC(C)=O + hydrogen atom ([H]),4.712
C-C,[CH]=CCC=C + [CH]=NCC(C)=O,4.615
C-H,C=CCC=C[C]=NCC(C)=O + hydrogen atom ([H]),4.277
C-H,[CH2]C(=O)CN=CC=CCC=C + hydrogen atom ([H]),4.154
C-C,allyl radical ([CH2]C=C) + [CH]=CC=NCC(C)=O,3.800
C-C,C=CCC=CC=NC[C]=O + methyl radical ([CH3]),3.721
C-C,vinyl radical ([CH]=C) + [CH2]C=CC=NCC(C)=O,3.551
C-H,C=CCC=CC=N[CH]C(C)=O + hydrogen atom ([H]),3.415
C-H,C=C[CH]C=CC=NCC(C)=O + hydrogen atom ([H]),3.231
C-N,C=CCC=CC=[N] + [CH2]C(C)=O,3.050
C-C,[CH2]N=CC=CCC=C + acetyl radical (C[C]=O),2.858

CCNS(=O)(=O)C[N+](=O)[O-]

bond,radicals formed,bond dissociation enthalpy (eV)
N-H,CC[N]S(=O)(=O)C[N+](=O)[O-] + hydrogen atom ([H]),4.507
C-H,[CH2]CNS(=O)(=O)C[N+](=O)[O-] + hydrogen atom ([H]),4.432
C-H,CCNS(=O)(=O)[CH][N+](=O)[O-] + hydrogen atom ([H]),4.376
C-H,C[CH]NS(=O)(=O)C[N+](=O)[O-] + hydrogen atom ([H]),4.095
C-N,ethyl radical ([CH2]C) + [NH]S(=O)(=O)C[N+](=O)[O-],4.064
C-C,methyl radical ([CH3]) + [CH2]NS(=O)(=O)C[N+](=O)[O-],3.740
N-S,CC[NH] + O=[N+]([O-])C[S](=O)=O,3.424
C-S,CCN[S](=O)=O + [CH2][N+](=O)[O-],2.918
C-N,[CH2]S(=O)(=O)NCC + O=[N+][O-],2.456

O=[N+]([O-])OCC(F)(F)F

bond,radicals formed,bond dissociation enthalpy (eV)
C-F,O=[N+]([O-])OC[C](F)F + fluorine atom ([F]),5.476
C-C,[CH2]O[N+](=O)[O-] + F[C](F)F,4.099
C-O,[O][N+](=O)[O-] + [CH2]C(F)(F)F,3.424
N-O,O=[N+][O-] + [O]CC(F)(F)F,1.682

acetoxyoxirane (CC(=O)OC1CO1)

bond,radicals formed,bond dissociation enthalpy (eV)
C-H,CC(=O)O[C]1CO1 + hydrogen atom ([H]),4.584
C-H,CC(=O)OC1[CH]O1 + hydrogen atom ([H]),4.513
C-H,[CH2]C(=O)OC1CO1 + hydrogen atom ([H]),4.275
C-O,CC([O])=O + [CH]1CO1,4.173
C-C,methyl radical ([CH3]) + O=[C]OC1CO1,4.096
C-O,acetyl radical (C[C]=O) + [O]C1CO1,3.888

C=CCNC(=O)C(N)C(C)=O

bond,radicals formed,bond dissociation enthalpy (eV)
N-H,C=CC[N]C(=O)C(N)C(C)=O + hydrogen atom ([H]),4.891
C-H,[CH]=CCNC(=O)C(N)C(C)=O + hydrogen atom ([H]),4.819
C-H,C=[C]CNC(=O)C(N)C(C)=O + hydrogen atom ([H]),4.744
C-N,C=CC[NH] + CC(=O)C(N)[C]=O,4.440
N-H,C=CCNC(=O)C([NH])C(C)=O + hydrogen atom ([H]),4.430
C-H,[CH2]C(=O)C(N)C(=O)NCC=C + hydrogen atom ([H]),4.138
C-C,vinyl radical ([CH]=C) + [CH2]NC(=O)C(N)C(C)=O,4.032
C-C,C=CCNC(=O)C(N)[C]=O + methyl radical ([CH3]),3.848
C-N,allyl radical ([CH2]C=C) + CC(=O)C(N)C([NH])=O,3.649
C-N,C=CCNC(=O)[CH]C(C)=O + amino radical ([NH2]),3.465
C-H,C=C[CH]NC(=O)C(N)C(C)=O + hydrogen atom ([H]),3.419
C-H,C=CCNC(=O)[C](N)C(C)=O + hydrogen atom ([H]),3.390
C-C,C=CCNC(=O)[CH]N + acetyl radical (C[C]=O),3.173

C#CC1CCC(=O)C(C=O)C1

bond,radicals formed,bond dissociation enthalpy (eV)
C-H,[C]#CC1CCC(=O)C(C=O)C1 + hydrogen atom ([H]),5.773
C-C,[C]#C + O=CC1C[CH]CCC1=O,5.407
C-H,C#CC1[CH]C(C=O)C(=O)CC1 + hydrogen atom ([H]),4.354
C-H,C#CC1[CH]CC(=O)C(C=O)C1 + hydrogen atom ([H]),4.348
C-H,C#CC1C[CH]C(=O)C(C=O)C1 + hydrogen atom ([H]),3.946
C-H,C#CC1CCC(=O)C([C]=O)C1 + hydrogen atom ([H]),3.914
C-H,C#C[C]1CCC(=O)C(C=O)C1 + hydrogen atom ([H]),3.829
C-H,C#CC1CCC(=O)[C](C=O)C1 + hydrogen atom ([H]),3.720
C-C,C#CC1C[CH]C(=O)CC1 + formyl radical ([CH]=O),3.214

NCc1ccncc1C=O

bond,radicals formed,bond dissociation enthalpy (eV)
C-H,NCc1[c]cncc1C=O + hydrogen atom ([H]),4.918
C-H,NCc1c[c]ncc1C=O + hydrogen atom ([H]),4.665
C-H,NCc1ccn[c]c1C=O + hydrogen atom ([H]),4.645
N-H,[NH]Cc1ccncc1C=O + hydrogen atom ([H]),4.317
C-C,NCc1[c]cncc1 + formyl radical ([CH]=O),4.275
C-C,[CH2]N + O=Cc1[c]ccnc1,4.186
C-H,NCc1ccncc1[C]=O + hydrogen atom ([H]),3.942
C-H,N[CH]c1ccncc1C=O + hydrogen atom ([H]),3.318
C-N,amino radical ([NH2]) + [CH2]c1ccncc1C=O,3.220

COc1ccc(C(N)=O)cn1

bond,radicals formed,bond dissociation enthalpy (eV)
C-H,COc1[c]cc(C(N)=O)cn1 + hydrogen atom ([H]),4.982
C-H,COc1c[c]c(C(N)=O)cn1 + hydrogen atom ([H]),4.820
N-H,COc1ccc(C([NH])=O)cn1 + hydrogen atom ([H]),4.783
C-O,methoxy radical (C[O]) + NC(=O)c1cc[c]nc1,4.580
C-H,COc1ccc(C(N)=O)[c]n1 + hydrogen atom ([H]),4.575
C-C,COc1cc[c]cn1 + N[C]=O,4.457
C-H,[CH2]Oc1ccc(C(N)=O)cn1 + hydrogen atom ([H]),4.280
C-N,COc1ccc([C]=O)cn1 + amino radical ([NH2]),4.238
C-O,methyl radical ([CH3]) + NC(=O)c1ccc([O])nc1,3.252